## Computed conformers (gas phase, atoms numbered as in the SMILES, hydrogens last, from a machine-learned potential, ±0.1 kcal/mol)

### COC(=O)C/N=C/CC(C)(C)C

conformer,shape,ΔE (kcal/mol)
1,C1-O2-C3-O4 -1°; O2-C3-C5-N6 148°; C3-C5-N6-C7 91°; N6-C7-C8-C9 105°; C7-C8-C9-C10 -66°,0.00
2,C1-O2-C3-O4 -1°; O2-C3-C5-N6 151°; C3-C5-N6-C7 85°; N6-C7-C8-C9 101°; C7-C8-C9-C10 -66°,0.03
3,C1-O2-C3-O4 -1°; O2-C3-C5-N6 -46°; C3-C5-N6-C7 109°; N6-C7-C8-C9 101°; C7-C8-C9-C10 -67°,0.63
4,C1-O2-C3-O4 -2°; O2-C3-C5-N6 150°; C3-C5-N6-C7 89°; N6-C7-C8-C9 -120°; C7-C8-C9-C10 179°,1.12
5,C1-O2-C3-O4 1°; O2-C3-C5-N6 49°; C3-C5-N6-C7 -118°; N6-C7-C8-C9 113°; C7-C8-C9-C10 179°,1.38

### COC(=O)C/N=C\CC(C)(C)C

conformer,shape,ΔE (kcal/mol)
1,C1-O2-C3-O4 1°; O2-C3-C5-N6 -155°; C3-C5-N6-C7 -79°; N6-C7-C8-C9 -112°; C7-C8-C9-C10 -57°,0.00
2,C1-O2-C3-O4 -2°; O2-C3-C5-N6 -45°; C3-C5-N6-C7 98°; N6-C7-C8-C9 108°; C7-C8-C9-C10 176°,1.12

### COC(=O)C/N=C/CC=O

conformer,shape,ΔE (kcal/mol)
1,C1-O2-C3-O4 -1°; O2-C3-C5-N6 149°; C3-C5-N6-C7 89°; N6-C7-C8-C9 -129°; C7-C8-C9-O10 0°,0.00
2,C1-O2-C3-O4 1°; O2-C3-C5-N6 -151°; C3-C5-N6-C7 -95°; N6-C7-C8-C9 -8°; C7-C8-C9-O10 127°,0.24
3,C1-O2-C3-O4 -1°; O2-C3-C5-N6 155°; C3-C5-N6-C7 96°; N6-C7-C8-C9 97°; C7-C8-C9-O10 123°,0.31
4,C1-O2-C3-O4 -1°; O2-C3-C5-N6 152°; C3-C5-N6-C7 88°; N6-C7-C8-C9 96°; C7-C8-C9-O10 123°,0.32
5,C1-O2-C3-O4 1°; O2-C3-C5-N6 -150°; C3-C5-N6-C7 -88°; N6-C7-C8-C9 107°; C7-C8-C9-O10 112°,0.85

### COC(=O)C/N=C/CCN

conformer,shape,ΔE (kcal/mol)
1,C1-O2-C3-O4 -1°; O2-C3-C5-N6 155°; C3-C5-N6-C7 95°; N6-C7-C8-C9 104°; C7-C8-C9-N10 -63°,0.00
2,C1-O2-C3-O4 1°; O2-C3-C5-N6 -167°; C3-C5-N6-C7 -120°; N6-C7-C8-C9 -12°; C7-C8-C9-N10 -65°,0.02
3,C1-O2-C3-O4 -1°; O2-C3-C5-N6 160°; C3-C5-N6-C7 114°; N6-C7-C8-C9 11°; C7-C8-C9-N10 64°,0.48
4,C1-O2-C3-O4 -1°; O2-C3-C5-N6 -30°; C3-C5-N6-C7 121°; N6-C7-C8-C9 8°; C7-C8-C9-N10 66°,0.50
5,C1-O2-C3-O4 -1°; O2-C3-C5-N6 152°; C3-C5-N6-C7 84°; N6-C7-C8-C9 83°; C7-C8-C9-N10 55°,0.94

### COC(=O)C/N=C\CCN

conformer,shape,ΔE (kcal/mol)
1,C1-O2-C3-O4 -1°; O2-C3-C5-N6 157°; C3-C5-N6-C7 77°; N6-C7-C8-C9 108°; C7-C8-C9-N10 -65°,0.00
2,C1-O2-C3-O4 1°; O2-C3-C5-N6 -149°; C3-C5-N6-C7 -84°; N6-C7-C8-C9 138°; C7-C8-C9-N10 -60°,0.25
3,C1-O2-C3-O4 -1°; O2-C3-C5-N6 156°; C3-C5-N6-C7 77°; N6-C7-C8-C9 -124°; C7-C8-C9-N10 -178°,0.90
4,C1-O2-C3-O4 -1°; O2-C3-C5-N6 155°; C3-C5-N6-C7 75°; N6-C7-C8-C9 141°; C7-C8-C9-N10 179°,1.28
5,C1-O2-C3-O4 -1°; O2-C3-C5-N6 154°; C3-C5-N6-C7 79°; N6-C7-C8-C9 111°; C7-C8-C9-N10 173°,1.61

### COC(=O)C/N=C\CCc1ccccc1

conformer,shape,ΔE (kcal/mol)
1,C1-O2-C3-O4 -1°; O2-C3-C5-N6 153°; C3-C5-N6-C7 78°; N6-C7-C8-C9 105°; C7-C8-C9-C10 -69°,0.00
2,C1-O2-C3-O4 -1°; O2-C3-C5-N6 157°; C3-C5-N6-C7 76°; N6-C7-C8-C9 -124°; C7-C8-C9-C10 176°,0.14
3,C1-O2-C3-O4 2°; O2-C3-C5-N6 -175°; C3-C5-N6-C7 -136°; N6-C7-C8-C9 99°; C7-C8-C9-C10 -74°,0.69
4,C1-O2-C3-O4 -1°; O2-C3-C5-N6 10°; C3-C5-N6-C7 -141°; N6-C7-C8-C9 100°; C7-C8-C9-C10 -70°,1.30